Computed effects of one substituent (isolated molecules, 298.15 K, machine-learned potential, ±0.02 eV):

Bond dissociation enthalpy:

substituent: molecule; product; bond dissociation enthalpy (eV)
methyl: CCOC(=O)NCN; CC[O] + NCN[C]=O; 4.322
hydroxymethyl: NCNC(=O)OCCO; NCN[C]=O + [O]CCO; 4.295
bromo: NCNC(=O)OCBr; NCN[C]=O + [O]CBr; 4.199
benzyl: NCNC(=O)OCCc1ccccc1; NCN[C]=O + [O]CCc1ccccc1; 4.335
methylthio: CSCOC(=O)NCN; CSC[O] + NCN[C]=O; 4.162
phenyl: NCNC(=O)OCc1ccccc1; NCN[C]=O + [O]Cc1ccccc1; 4.326
aminomethyl: NCCOC(=O)NCN; NCC[O] + NCN[C]=O; 4.302
isopropyl: CC(C)COC(=O)NCN; CC(C)C[O] + NCN[C]=O; 4.316
carboxy: NCNC(=O)OCC(=O)O; NCN[C]=O + [O]CC(=O)O; 4.365
chloro: NCNC(=O)OCCl; NCN[C]=O + [O]CCl; 4.200
nitro: NCNC(=O)OC[N+](=O)[O-]; NCN[C]=O + [O]C[N+](=O)[O-]; 4.311
carbamoyl: NCNC(=O)OCC(N)=O; NCN[C]=O + NC(=O)C[O]; 4.217
formyl: NCNC(=O)OCC=O; NCN[C]=O + [O]CC=O; 4.339
ethyl: CCCOC(=O)NCN; CCC[O] + NCN[C]=O; 4.316
cyclopropyl: NCNC(=O)OCC1CC1; NCN[C]=O + [O]CC1CC1; 4.316
methoxycarbonyl: COC(=O)COC(=O)NCN; COC(=O)C[O] + NCN[C]=O; 4.370
tert-butyl: CC(C)(C)COC(=O)NCN; CC(C)(C)C[O] + NCN[C]=O; 4.286
acetoxy: CC(=O)OCOC(=O)NCN; CC(=O)OC[O] + NCN[C]=O; 4.196
amino: NCNC(=O)OCN; NCN[C]=O + NC[O]; 4.280
trifluoromethyl: NCNC(=O)OCC(F)(F)F; NCN[C]=O + [O]CC(F)(F)F; 4.332
mercapto: NCNC(=O)OCS; NCN[C]=O + [O]CS; 4.306
hydroxy: NCNC(=O)OCO; NCN[C]=O + [O]CO; 4.312
acetyl: CC(=O)COC(=O)NCN; CC(=O)C[O] + NCN[C]=O; 4.306
methoxy: COCOC(=O)NCN; COC[O] + NCN[C]=O; 4.188
H: COC(=O)NCN; C[O] + NCN[C]=O; 4.321
fluoro: NCNC(=O)OCF; NCN[C]=O + [O]CF; 4.119
vinyl: C=CCOC(=O)NCN; C=CC[O] + NCN[C]=O; 4.310
dimethylamino: CN(C)COC(=O)NCN; CN(C)C[O] + NCN[C]=O; 4.290
cyano: N#CCOC(=O)NCN; N#CC[O] + NCN[C]=O; 4.350
acetamido: CC(=O)NCOC(=O)NCN; CC(=O)NC[O] + NCN[C]=O; 4.391
ethynyl: C#CCOC(=O)NCN; C#CC[O] + NCN[C]=O; 4.310
methylsulfonyl: CS(=O)(=O)COC(=O)NCN; CS(=O)(=O)C[O] + NCN[C]=O; 4.348

Condensation of the acid with methylamine with CN:

substituent: molecule; product; reaction enthalpy (eV)
4-aminophenyl: Nc1ccc(N(CO)C(=O)O)cc1; CNC(=O)N(CO)c1ccc(N)cc1 + O; -0.312
H: O=C(O)NCO; CNC(=O)NCO + O; -0.212
dimethylphosphino: CP(C)N(CO)C(=O)O; CNC(=O)N(CO)P(C)C + O; -0.369
4-fluorophenyl: O=C(O)N(CO)c1ccc(F)cc1; CNC(=O)N(CO)c1ccc(F)cc1 + O; -0.296
nitro: O=C(O)N(CO)[N+](=O)[O-]; CNC(=O)N(CO)[N+](=O)[O-] + O; -0.451
2-oxopropyl: CC(=O)CN(CO)C(=O)O; CNC(=O)N(CO)CC(C)=O + O; -0.343
methoxymethyl: COCN(CO)C(=O)O; CNC(=O)N(CO)COC + O; -0.245
difluoromethyl: O=C(O)N(CO)C(F)F; CNC(=O)N(CO)C(F)F + O; -0.340
phenyl: O=C(O)N(CO)c1ccccc1; CNC(=O)N(CO)c1ccccc1 + O; -0.300

Loss of water:

substituent: molecule; product; reaction enthalpy (eV)
ethyl: CCCC(N)CO; C=C(N)CCC + O; 0.181
acetamido: CC(=O)NCC(N)CO; C=C(N)CNC(C)=O + O; 0.209
bromo: NC(CO)CBr; C=C(N)CBr + O; 0.196
H: CC(N)CO; C=C(C)N + O; 0.180
4-fluorophenyl: NC(CO)Cc1ccc(F)cc1; C=C(N)Cc1ccc(F)cc1 + O; 0.179
nitro: NC(CO)C[N+](=O)[O-]; C=C(N)C[N+](=O)[O-] + O; 0.191
trifluoromethyl: NC(CO)CC(F)(F)F; C=C(N)CC(F)(F)F + O; 0.205
methoxy: COCC(N)CO; C=C(N)COC + O; 0.202
chloro: NC(CO)CCl; C=C(N)CCl + O; 0.214